## Reaction energies, computed (isolated molecules, 298.15 K, ±0.03 eV)

{"reaction": "CCCC(=O)OCOC(C)=O + C ⇌ CC(=O)OCOC(C)=O + CCC", "reaction_enthalpy_ev": 0.121}
{"reaction": "CCCC(=O)OCOC(C)=O + ClCl ⇌ CCCC(=O)OCOC(=O)CCl + Cl", "reaction_enthalpy_ev": -0.930}
{"reaction": "CCCC(=O)OCOC(C)=O + O ⇌ CC(=O)O + CCCC(=O)OCO", "reaction_enthalpy_ev": -0.071}
{"reaction": "CCCC(=O)OCOC(C)=O + ClCl ⇌ CCC(Cl)C(=O)OCOC(C)=O + Cl", "reaction_enthalpy_ev": -1.137}
{"reaction": "CCCC(=O)OCOC(C)=O + O ⇌ CC(=O)OCO + CCCC(=O)O", "reaction_enthalpy_ev": -0.071}
{"reaction": "CCCC(=O)OCOC(C)=O + C ⇌ CC + CCCC(=O)OCOC=O", "reaction_enthalpy_ev": 0.451}
{"reaction": "C=CC(O)=CC(C)=O + ClCl ⇌ C=CC(O)=CC(=O)CCl + Cl", "reaction_enthalpy_ev": -1.082}
{"reaction": "C=CC(O)=CC(C)=O + Br ⇌ C=CC(O)(Br)CC(C)=O", "reaction_enthalpy_ev": -0.137}
{"reaction": "C=CC(O)=CC(C)=O + [H][H] ⇌ C=CC(O)CC(C)=O", "reaction_enthalpy_ev": -0.467}
{"reaction": "C=CC(O)=CC(C)=O + O ⇌ CC(=O)C=C(O)C(C)O", "reaction_enthalpy_ev": -0.378}
{"reaction": "C=CC(O)=CC(C)=O + [H][H] ⇌ CCC(O)=CC(C)=O", "reaction_enthalpy_ev": -1.235}
{"reaction": "C=CC(O)=CC(C)=O + Cl ⇌ C=CC(O)(Cl)CC(C)=O", "reaction_enthalpy_ev": -0.048}
{"reaction": "C=CC(O)=CC(C)=O + BrBr ⇌ CC(=O)C=C(O)C(Br)CBr", "reaction_enthalpy_ev": -0.989}
{"reaction": "C=CC(O)=CC(C)=O + CO ⇌ C=CC(O)=CC(C)(O)OC", "reaction_enthalpy_ev": 0.040}